Enthalpies of isomers of C8H15ClO (calculated, isolated molecules, 298.15 K, ±0.2 kcal/mol)

isomer	ΔH relative to the lowest isomer listed (kcal/mol)
CCO[C@@H]1CC[C@H](Cl)CC1	0.0
CCO[C@@H]1CC[C@@H](Cl)CC1	0.1